Computed positions (Å), molecules relaxed and distorted. Atoms in the order of the SMILES, hydrogens last

## CC#C/C=C/C=C/[S@@](C)=O

3.191 eV higher:
20
positions
C 0.685 2.114 4.657
C 0.728 1.772 3.400
C 0.705 1.412 2.117
C 0.990 0.971 0.908
C 0.392 -0.117 0.349
C 0.419 -0.444 -1.038
C -0.227 -1.522 -1.576
S 0.000 -1.964 -3.253
C -1.550 -1.766 -3.910
O 0.933 -0.836 -3.797
H 0.559 3.308 4.764
H -0.210 1.708 5.273
H 1.553 1.820 5.382
H 1.536 1.557 0.199
H -0.422 -0.737 1.091
H 1.049 0.165 -1.693
H -0.896 -2.329 -1.096
H -2.332 -2.470 -3.288
H -1.877 -0.622 -3.695
H -1.595 -1.957 -4.909

Relaxed:
20
positions
C 0.649 2.133 4.776
C 0.725 1.712 3.382
C 0.788 1.353 2.229
C 0.887 0.954 0.869
C 0.247 -0.113 0.352
C 0.375 -0.489 -1.038
C -0.254 -1.535 -1.589
S 0.059 -1.938 -3.284
C -1.634 -1.708 -3.851
O 0.859 -0.835 -3.861
H 0.547 3.214 4.846
H -0.206 1.676 5.271
H 1.551 1.842 5.313
H 1.521 1.551 0.223
H -0.387 -0.715 0.992
H 1.016 0.107 -1.681
H -0.895 -2.213 -1.040
H -2.289 -2.398 -3.321
H -1.917 -0.674 -3.668
H -1.642 -1.927 -4.917

## SCO/C=C\Cl

Relaxed:
11
positions
S 0.043 -1.257 -2.102
C -0.340 -1.382 -0.339
O -0.588 -0.151 0.305
C 0.481 0.675 0.395
C 0.481 1.759 1.167
Cl -0.860 2.205 2.143
H -1.171 -0.840 -2.477
H -1.235 -1.974 -0.193
H 0.514 -1.892 0.109
H 1.343 0.442 -0.217
H 1.332 2.415 1.209

2.690 eV higher:
11
positions
S 0.124 -1.173 -2.054
C -0.351 -1.368 -0.286
O -0.655 -0.188 0.352
C 0.519 0.867 0.468
C 0.441 1.748 1.251
Cl -0.803 2.280 2.229
H -1.184 -0.803 -2.391
H -1.494 -1.945 -0.244
H 0.443 -1.729 0.099
H 1.298 0.554 -0.231
H 1.271 2.377 1.223